Computed conformers (gas phase, atoms numbered as in the SMILES, hydrogens last, from a machine-learned potential, ±0.1 kcal/mol):

ClCCO/C=C\c1ccc(Cl)cc1:

conformer  shape                                                                    relative energy (kcal/mol)
1          Cl1-C2-C3-O4 180°; C2-C3-O4-C5 -82°; C3-O4-C5-C6 165°; C5-C6-C7-C8 4°    0.00
2          Cl1-C2-C3-O4 180°; C2-C3-O4-C5 81°; C3-O4-C5-C6 -170°; C5-C6-C7-C8 177°  0.01
3          Cl1-C2-C3-O4 179°; C2-C3-O4-C5 173°; C3-O4-C5-C6 173°; C5-C6-C7-C8 2°    0.26
4          Cl1-C2-C3-O4 -66°; C2-C3-O4-C5 -180°; C3-O4-C5-C6 -177°; C5-C6-C7-C8 9°  0.34

O=C(O)[C@@H](NC1CC1)c1ccc(Cl)cc1:

conformer  shape                                                                                                                       relative energy (kcal/mol)
1          O1-C2-O3-H16 -1°; O1-C2-C4-N5 -33°; C2-C4-N5-C6 174°; C4-N5-C6-C7 153°; C2-C4-C9-C10 -57°                                   0.00
2          O1-C2-O3-H16 -2°; O1-C2-C4-N5 -28°; C2-C4-N5-C6 -61°; C4-N5-C6-C7 -83°; C2-C4-C9-C10 -47°                                   0.07
3          O1-C2-O3-H16 0°; O1-C2-C4-N5 5°; C2-C4-N5-C6 -154°; C4-N5-C6-C7 -89°; C2-C4-C9-C10 108°                                     0.30
4          O1-C2-O3-H16 -175°; O1-C2-C4-N5 161°; C2-C4-N5-C6 -94°; C4-N5-C6-C7 85°; C2-C4-C9-C10 131°; hydrogen bond O3-H···N5 1.92 Å  0.84
5          O1-C2-O3-H16 0°; O1-C2-C4-N5 136°; C2-C4-N5-C6 -176°; C4-N5-C6-C7 153°; C2-C4-C9-C10 106°                                   1.43

Cc1cccc2ccc(S(=O)(=O)N[C@@H]3NCc4scnc4N3)cc12:

conformer  shape                                                                                           relative energy (kcal/mol)
1          C8-C9-S10-O11 56°; C9-S10-N13-C14 -91°; S10-N13-C14-N15 173°                                    0.00
2          C8-C9-S10-O11 -170°; C9-S10-N13-C14 63°; S10-N13-C14-N15 -85°                                   3.68
3          C8-C9-S10-O11 22°; C9-S10-N13-C14 61°; S10-N13-C14-N15 -163°; hydrogen bond N22-H···O11 2.21 Å  3.83
4          C8-C9-S10-O11 22°; C9-S10-N13-C14 62°; S10-N13-C14-N15 -159°; hydrogen bond N22-H···O11 2.24 Å  3.87
5          C8-C9-S10-O11 43°; C9-S10-N13-C14 -84°; S10-N13-C14-N15 -80°; hydrogen bond N15-H···O12 2.27 Å  4.07

CN(C)/C=C\OCc1ccc(F)cc1:

conformer  shape                                                                    relative energy (kcal/mol)
1          C1-N2-C4-C5 -21°; C4-C5-O6-C7 139°; C5-O6-C7-C8 -72°; O6-C7-C8-C9 104°   0.00
2          C1-N2-C4-C5 160°; C4-C5-O6-C7 -164°; C5-O6-C7-C8 70°; O6-C7-C8-C9 34°    0.19
3          C1-N2-C4-C5 155°; C4-C5-O6-C7 -171°; C5-O6-C7-C8 -70°; O6-C7-C8-C9 -41°  0.51
4          C1-N2-C4-C5 22°; C4-C5-O6-C7 -148°; C5-O6-C7-C8 -174°; O6-C7-C8-C9 31°   0.58
5          C1-N2-C4-C5 115°; C4-C5-O6-C7 8°; C5-O6-C7-C8 69°; O6-C7-C8-C9 25°       1.01

C#CC/C=N/CC#N:

conformer  shape                                relative energy (kcal/mol)
1          C2-C3-C4-N5 -129°; C4-N5-C6-C7 120°  0.00
2          C2-C3-C4-N5 130°; C4-N5-C6-C7 123°   0.21
3          C2-C3-C4-N5 1°; C4-N5-C6-C7 -119°    1.62

14
C#CC/C=N/CC#N conformer 1, 0.00 kcal/mol
C -0.8034 -0.0620 -3.4538
C -0.3737 0.4580 -2.4561
C 0.1446 1.0526 -1.2254
C 0.2240 0.0390 -0.1210
N -0.2840 0.2786 1.0142
C -0.1469 -0.7736 2.0102
C 0.6007 -0.2781 3.1709
N 1.2040 0.0938 4.0833
H -1.1853 -0.5049 -4.3398
H -0.4827 1.8787 -0.8968
H 1.1465 1.4459 -1.4131
H 0.7376 -0.9005 -0.3496
H -1.1414 -1.0617 2.3489
H 0.3600 -1.6658 1.6282

14
C#CC/C=N/CC#N conformer 2, 0.21 kcal/mol
C -1.3334 -1.1344 2.9247
C -0.6144 -0.3690 2.3352
C 0.2551 0.5357 1.5853
C 0.4939 0.0312 0.1914
N 0.3366 0.7933 -0.8079
C 0.6279 0.2092 -2.1083
C -0.5451 0.3036 -2.9841
N -1.4620 0.3565 -3.6849
H -1.9729 -1.7978 3.4519
H 1.2156 0.6161 2.0999
H -0.1772 1.5326 1.5258
H 0.8070 -1.0133 0.0916
H 1.4354 0.7769 -2.5699
H 0.9336 -0.8407 -2.0506

14
C#CC/C=N/CC#N conformer 3, 1.62 kcal/mol
C -0.5086 -1.7115 -2.5948
C -0.6912 -0.6565 -2.0457
C -0.9280 0.6290 -1.4024
C -0.4547 0.7181 0.0194
N 0.1245 -0.2394 0.6099
C 0.5159 0.0049 1.9888
C 1.9709 -0.1175 2.1317
N 3.1171 -0.1895 2.2572
H -0.3385 -2.6469 -3.0664
H -0.4390 1.4262 -1.9680
H -1.9950 0.8644 -1.4206
H -0.6418 1.6781 0.5138
H 0.2162 0.9925 2.3564
H 0.0521 -0.7519 2.6205

C#CC/C=N\CC#N:

conformer  shape                                relative energy (kcal/mol)
1          C2-C3-C4-N5 -156°; C4-N5-C6-C7 -62°  0.00
2          C2-C3-C4-N5 74°; C4-N5-C6-C7 73°     0.41
3          C2-C3-C4-N5 -63°; C4-N5-C6-C7 112°   1.31
4          C2-C3-C4-N5 74°; C4-N5-C6-C7 -176°   1.31

14
C#CC/C=N\CC#N conformer 1, 0.00 kcal/mol
C -1.2553 -0.5860 3.0749
C -0.7145 -0.2345 2.0583
C -0.0968 0.1724 0.8005
C -0.9467 -0.2218 -0.3873
N -0.5697 -0.4128 -1.5859
C 0.8515 -0.2677 -1.8998
C 1.3516 1.0895 -1.6521
N 1.7145 2.1636 -1.4262
H -1.7217 -0.8897 3.9787
H 0.0393 1.2571 0.7860
H 0.9019 -0.2591 0.7200
H -2.0078 -0.3455 -0.1903
H 0.9939 -0.4960 -2.9526
H 1.4598 -0.9694 -1.3241

14
C#CC/C=N\CC#N conformer 2, 0.41 kcal/mol
C 0.0846 1.7967 -2.0126
C -0.4089 0.8496 -1.4555
C -0.9789 -0.3100 -0.7694
C 0.0834 -1.3441 -0.4454
N 0.9723 -1.2827 0.4598
C 1.0178 -0.0775 1.2921
C -0.0995 -0.0251 2.2412
N -0.9986 0.0113 2.9671
H 0.5082 2.6326 -2.5115
H -1.4766 0.0148 0.1459
H -1.7366 -0.7672 -1.4037
H 0.0905 -2.2401 -1.0588
H 1.9435 -0.0919 1.8608
H 0.9988 0.8335 0.6899

14
C#CC/C=N\CC#N conformer 3, 1.31 kcal/mol
C 1.0336 -1.9469 -0.9062
C 0.0229 -1.2932 -0.9416
C -1.1652 -0.4428 -0.9525
C -0.8178 1.0293 -0.7910
N -0.2589 1.5990 0.1956
C 0.1146 0.7924 1.3521
C 1.5754 0.7185 1.4562
N 2.7247 0.6453 1.5493
H 1.9256 -2.5223 -0.8781
H -1.7003 -0.5725 -1.8916
H -1.8468 -0.7511 -0.1569
H -1.0792 1.6754 -1.6242
H -0.2697 -0.2291 1.3474
H -0.2589 1.2980 2.2417

14
C#CC/C=N\CC#N conformer 4, 1.31 kcal/mol
C 0.3430 -2.2464 -1.4696
C -0.4084 -1.3578 -1.1587
C -1.3049 -0.2775 -0.7473
C -1.2241 -0.0181 0.7450
N -0.2822 0.5624 1.3674
C 0.8506 1.0238 0.5736
C 1.8921 1.5795 1.4429
N 2.7348 2.0217 2.0976
H 0.9979 -3.0326 -1.7533
H -2.3286 -0.5360 -1.0129
H -1.0492 0.6318 -1.2956
H -2.0560 -0.3686 1.3483
H 0.5464 1.8059 -0.1263
H 1.2885 0.2118 -0.0111